**Proton affinities (calculated, isolated molecules, 298.15 K, ±2 kJ/mol)**

**CC(=O)OCC=CC(=O)CS**

{"ion_formed": "CC(=O)OCC=CC(=[OH+])CS", "atom": "O", "proton_affinity_kj_per_mol": 848.8}
{"ion_formed": "CC(=[OH+])OCC=CC(=O)CS", "atom": "O", "proton_affinity_kj_per_mol": 827.3}

**NNc1cn[nH]c1**

{"ion_formed": "NNc1c[nH][nH+]c1", "atom": "N", "proton_affinity_kj_per_mol": 921.0}
{"ion_formed": "N[NH2+]c1cn[nH]c1", "atom": "N", "proton_affinity_kj_per_mol": 881.0}
{"ion_formed": "[NH3+]Nc1cn[nH]c1", "atom": "N", "proton_affinity_kj_per_mol": 880.7}

**Cc1ncc(C(=O)OC(C=NO)CS)cc1CCO**

{"ion_formed": "Cc1[nH+]cc(C(=O)OC(C=NO)CS)cc1CCO", "atom": "N", "proton_affinity_kj_per_mol": 963.7}
{"ion_formed": "Cc1ncc(C(=O)OC(C=[NH+]O)CS)cc1CCO", "atom": "N", "proton_affinity_kj_per_mol": 892.5}
{"ion_formed": "Cc1ncc(C(=[OH+])OC(C=NO)CS)cc1CCO", "atom": "O", "proton_affinity_kj_per_mol": 877.7}
{"ion_formed": "Cc1ncc(C(=O)OC(C=NO)CS)cc1CC[OH2+]", "atom": "O", "proton_affinity_kj_per_mol": 817.6}
{"ion_formed": "Cc1ncc(C(=O)[OH+]C(C=NO)CS)cc1CCO", "atom": "O", "proton_affinity_kj_per_mol": 800.8}